Relaxed molecules, calculated positions (Å). Atoms in no particular order

atom  x (Å)  y (Å)  z (Å)
C1    0.40   -2.20  -0.15
H2    -1.61  -1.69  -0.22
H3    0.16   1.49   -1.84
H4    -1.00  -2.52  -1.63
C5    -1.16  0.46   1.49
H6    0.81   0.11   2.19
N7    -2.31  0.30   1.52
N8    1.33   -2.56  0.44
C9    -0.76  -1.75  -0.90
C10   0.26   0.62   1.42
H11   1.69   2.32   1.40
H12   0.09   2.68   0.61
H13   1.90   0.24   0.04
C14   -0.58  -0.43  -1.61
H15   -1.11  -0.34  -2.54
C16   0.93   0.71   0.06
C17   0.81   1.94   0.91
C18   0.14   0.62   -1.20

Bonds of each atom but hydrogen, with their lengths:
C1: N8 1.16, C9 1.45
C5: N7 1.16, C10 1.43
N7: C5 1.16
N8: C1 1.16
C9: C1 1.45, H2 1.09, H4 1.09, C14 1.51
C10: C5 1.43, H6 1.07, C16 1.52, C17 1.52
C14: C9 1.51, H15 1.07, C18 1.34
C16: C10 1.52, H13 1.08, C17 1.50, C18 1.49
C17: C10 1.52, H11 1.08, H12 1.08, C16 1.50
C18: H3 1.08, C14 1.34, C16 1.49

Double bond: C14=C18
Triple bonds: C1#N8, C5#N7

SMILES: N#CC/C=C\[C@H]1C[C@H]1C#N

Atoms in the order of the SMILES: N8, C1, C9, C14, C18, C16, C17, C10, C5, N7

---

atom  x (Å)  y (Å)  z (Å)
H1    -0.69  1.51   0.19
H2    4.76   0.24   -1.64
H3    4.13   1.72   -0.87
H4    -1.20  -1.82  -2.98
H5    -4.03  0.35   1.29
H6    0.98   -1.04  -0.11
C7    3.92   0.92   -1.57
C8    -2.15  0.43   2.23
H9    3.68   1.35   -2.54
H10   -2.05  -0.61  0.36
C11   -0.26  0.60   0.60
H12   -0.20  -2.52  -1.59
N13   -0.79  -1.53  1.72
H14   -0.69  0.44   -2.23
O15   1.56   1.98   -1.14
H16   -3.98  1.20   2.94
C17   -0.58  -1.65  -2.11
C18   -0.30  -0.42  -1.70
H19   -1.57  0.75   3.10
C20   -1.39  -0.26  1.15
H21   0.40   0.88   1.42
O22   -1.19  -2.59  1.27
C23   0.55   -0.11  -0.50
O24   0.05   -1.40  2.59
C25   -3.46  0.67   2.15
C26   1.68   0.80   -0.93
O27   2.82   0.12   -1.10

Bonds of each atom but hydrogen, with their lengths:
C7: H2 1.08, H3 1.08, H9 1.09, O27 1.44
C8: H19 1.09, C20 1.49, C25 1.33
C11: H1 1.09, C20 1.52, H21 1.09, C23 1.54
N13: C20 1.52, O22 1.22, O24 1.22
O15: C26 1.20
C17: H4 1.08, H12 1.08, C18 1.33
C18: H14 1.08, C17 1.33, C23 1.50
C20: C8 1.49, H10 1.09, C11 1.52, N13 1.52
O22: N13 1.22
C23: H6 1.10, C11 1.54, C18 1.50, C26 1.51
O24: N13 1.22
C25: H5 1.08, C8 1.33, H16 1.08
C26: O15 1.20, C23 1.51, O27 1.34
O27: C7 1.44, C26 1.34

Double bonds: C8=C25, N13=O24, O15=C26, C17=C18

SMILES: C=C[C@@H](C[C@@H](C=C)C(=O)OC)[N+](=O)[O-]

Atoms in the order of the SMILES: C25, C8, C20, C11, C23, C18, C17, C26, O15, O27, C7, N13, O24, O22